Vibrations of CS[C@@]12CCO[C@@H]1[C@@H](C[C@@H]1C[C@@H](/C=N\O)[C@H]3CCCC[C@@H]3S1)CO2, C18H29NO3S2 (calculated, isolated molecules, harmonic):

Harmonic vibrations (cm^-1): 14, 22, 24, 40, 72, 75, 91, 95, 119, 138, 147, 156, 180, 193, 204, 206, 222, 237, 269, 291, 306, 323, 331, 358, 368, 371, 386, 395, 414, 419, 446, 478, 499, 517, 527, 581, 590, 604, 650, 698, 709, 732, 740, 766, 814, 823, 844, 858, 866, 875, 890, 891, 901, 918, 932, 947, 950, 967, 975, 977, 987, 996, 1004, 1022, 1038, 1055, 1068, 1071, 1079, 1092, 1105, 1110, 1121, 1125, 1136, 1143, 1149, 1151, 1159, 1190, 1206, 1208, 1226, 1234, 1238, 1245, 1265, 1266, 1283, 1289, 1300, 1308, 1308, 1317, 1321, 1325, 1334, 1336, 1353, 1356, 1360, 1364, 1372, 1378, 1384, 1386, 1388, 1394, 1397, 1404, 1415, 1421, 1474, 1480, 1481, 1488, 1491, 1492, 1494, 1495, 1507, 1514, 1520, 1702, 2997, 3000, 3013, 3014, 3015, 3018, 3018, 3020, 3023, 3024, 3027, 3034, 3050, 3054, 3061, 3066, 3077, 3077, 3078, 3078, 3084, 3094, 3128, 3128, 3140, 3140, 3154, 3170, 3849
Zero-point energy: 1205 kJ/mol
Entropy at 298.15 K (vibrations below 60 cm^-1 counted as 60): 675.0 J/(mol K)
Rotational constants (GHz): 0.427, 0.104, 0.093